Reaction thermochemistry (computed, isolated molecules, 298.15 K, ±0.6 kcal/mol)

reaction: ΔH (kcal/mol); Gibbs energy of reaction (kcal/mol)
CC(C)CCO + C (methane) → CCC (propane) + CCCO (1-propanol): 3.9; 2.1
CC(C)CCO + ClCl (chlorine) → CC(CCl)CCO + Cl (hydrogen chloride): -29.9; -29.0
CC(C)CCO + ClCl (chlorine) → CC(C)CC(O)Cl + Cl (hydrogen chloride): -35.3; -34.4
CC(C)CCO + C (methane) → CC (ethane) + CCCCO (1-butanol): 3.9; 2.8
CSc1nc(CO)cs1 + ClCl (chlorine) → CSc1nc(C(O)Cl)cs1 + Cl (hydrogen chloride): -33.0; -32.0
CSc1nc(CO)cs1 + OO (hydrogen peroxide) → CS(=O)c1nc(CO)cs1 + O (water): -47.3; -45.8
CSc1nc(CO)cs1 + ClCl (chlorine) → OCc1csc(SCCl)n1 + Cl (hydrogen chloride): -25.1; -24.2
CSc1nc(CO)cs1 + ClCl (chlorine) → CSc1nc(CO)c(Cl)s1 + Cl (hydrogen chloride): -24.4; -24.0
CCc1nc(C)co1 + O[N+](=O)[O-] (nitric acid) → CCc1nc(C)c([N+](=O)[O-])o1 + O (water): -24.9; -24.0
CCc1nc(C)co1 + ClCl (chlorine) → CCc1nc(CCl)co1 + Cl (hydrogen chloride): -25.8; -25.3
CCc1nc(C)co1 + ClCl (chlorine) → Cc1coc(CCCl)n1 + Cl (hydrogen chloride): -28.2; -27.9
CCc1nc(C)co1 + C (methane) → CC (ethane) + Cc1coc(C)n1: 2.2; 1.2
C=Cc1ccc(C)o1 + O[N+](=O)[O-] (nitric acid) → C=Cc1cc([N+](=O)[O-])c(C)o1 + O (water): -28.5; -27.5
C=Cc1ccc(C)o1 + ClCl (chlorine) → C=Cc1ccc(CCl)o1 + Cl (hydrogen chloride): -25.7; -25.2
C=Cc1ccc(C)o1 + ClCl (chlorine) → C=Cc1cc(Cl)c(C)o1 + Cl (hydrogen chloride): -27.0; -26.7
C=Cc1ccc(C)o1 + Cl (hydrogen chloride) → Cc1ccc(C(C)Cl)o1: -12.3; -1.9
COC(=O)C1CC1 (methoxycarbonylcyclopropane) + ClCl (chlorine) → O=C(OCCl)C1CC1 + Cl (hydrogen chloride): -27.4; -26.7
COC(=O)C1CC1 (methoxycarbonylcyclopropane) + [H][H] (hydrogen) → CCCC(=O)OC: -34.3; -26.5
COC(=O)C1CC1 (methoxycarbonylcyclopropane) + [H][H] (hydrogen) → COC(=O)C(C)C: -35.1; -27.4
COC(=O)C1CC1 (methoxycarbonylcyclopropane) + C (methane) → CC1CC1 (methylcyclopropane) + COC=O (methyl formate): 11.8; 9.9
C[N+]([O-])=C[SiH3] + ClCl (chlorine) → [O-][N+](=C[SiH3])CCl + Cl (hydrogen chloride): -23.3; -23.1
N#CCCC(O)C#N + O (water) → N#CCCC(O)C(N)=O: -23.5; -11.9
N#CCCC(O)C#N → N#CCCC(=O)C#N + [H][H] (hydrogen): 20.8; 11.7
N#CCCC(O)C#N + ClCl (chlorine) → N#CCC(Cl)C(O)C#N + Cl (hydrogen chloride): -26.9; -26.1
N#CCCC(O)C#N + ClCl (chlorine) → N#CC(O)CC(Cl)C#N + Cl (hydrogen chloride): -22.9; -22.4
CCC(=O)CC(C)=O + O (water) → CCC(O)(O)CC(C)=O: -7.8; 4.6
CCC(=O)CC(C)=O + CN (methylamine) → CCC(CC(C)=O)=NC + O (water): 0.4; 1.5
CCC(=O)CC(C)=O + [H][H] (hydrogen) → CCC(=O)CC(C)O: -15.6; -6.2
CCC(=O)CC(C)=O + CN (methylamine) → CCC(=O)CC(C)=NC + O (water): -0.7; 0.2
NCc1ccccn1 (2-aminomethylpyridine) + O[N+](=O)[O-] (nitric acid) → NCc1cccc([N+](=O)[O-])n1 + O (water): -29.5; -28.1
NCc1ccccn1 (2-aminomethylpyridine) + O[N+](=O)[O-] (nitric acid) → NCc1ncccc1[N+](=O)[O-] + O (water): -26.8; -25.0
NCc1ccccn1 (2-aminomethylpyridine) + ClCl (chlorine) → NCc1ncccc1Cl + Cl (hydrogen chloride): -28.9; -28.5
NCc1ccccn1 (2-aminomethylpyridine) + ClCl (chlorine) → NCc1cc(Cl)ccn1 + Cl (hydrogen chloride): -29.7; -29.2
CNNc1ccccn1 + ClCl (chlorine) → CNNc1ccc(Cl)cn1 + Cl (hydrogen chloride): -28.4; -28.0
CNNc1ccccn1 + ClCl (chlorine) → CNNc1cc(Cl)ccn1 + Cl (hydrogen chloride): -29.9; -29.5
CNNc1ccccn1 + O[N+](=O)[O-] (nitric acid) → CNNc1ncccc1[N+](=O)[O-] + O (water): -30.4; -28.9
CNNc1ccccn1 + O[N+](=O)[O-] (nitric acid) → CNNc1cc([N+](=O)[O-])ccn1 + O (water): -28.6; -27.5
NCc1cnnc(S)c1 + C (methane) → CN (methylamine) + Cc1cnnc(S)c1: 4.0; 1.7
NCc1cnnc(S)c1 + ClCl (chlorine) → NCc1cc(S)nnc1Cl + Cl (hydrogen chloride): -29.8; -29.0
NCc1cnnc(S)c1 + O[N+](=O)[O-] (nitric acid) → NCc1cc(S)nnc1[N+](=O)[O-] + O (water): -25.5; -23.8
NCc1cnnc(S)c1 + ClCl (chlorine) → NC(Cl)c1cnnc(S)c1 + Cl (hydrogen chloride): -32.5; -31.4